## Calculated bond lengths and angles (gas phase, atoms numbered as in the SMILES, hydrogens last)

### CC(=O)N[C@@H]1CC[C@@H]1OC(F)(F)F

bond: length (Å)
- C1-C2: 1.508
- C2=O3: 1.219
- C2-N4: 1.360
- N4-C5: 1.441
- C5-C6: 1.547
- C6-C7: 1.549
- C7-C8: 1.525
- C8-O9: 1.433
- O9-C10: 1.341
- C10-F11: 1.335
- C10-F12: 1.339
- C10-F13: 1.320
- C8-C5: 1.542

angle: value (degrees)
- C1-C2-O3: 122.4
- C1-C2-N4: 116.0
- O3-C2-N4: 121.6
- C2-N4-C5: 120.0
- N4-C5-C6: 112.5
- N4-C5-C8: 110.2
- C6-C5-C8: 86.6
- C5-C6-C7: 88.7
- C6-C7-C8: 87.1
- C7-C8-O9: 114.6
- C7-C8-C5: 89.8
- O9-C8-C5: 117.9
- C8-O9-C10: 115.2
- O9-C10-F11: 112.6

### CC(=O)N[C@@H]1CC[C@H]1Oc1ccccc1

bond: length (Å)
- C1-C2: 1.509
- C2=O3: 1.221
- C2-N4: 1.357
- N4-C5: 1.442
- C5-C6: 1.543
- C6-C7: 1.546
- C7-C8: 1.531
- C8-O9: 1.410
- O9-C10: 1.364
- C10:C11: 1.393
- C11:C12: 1.395
- C12:C13: 1.387
- C13:C14: 1.393
- C14:C15: 1.385
- C8-C5: 1.545
- C15:C10: 1.396

angle: value (degrees)
- C1-C2-O3: 121.9
- C1-C2-N4: 115.6
- O3-C2-N4: 122.4
- C2-N4-C5: 123.8
- N4-C5-C6: 120.8
- N4-C5-C8: 122.6
- C6-C5-C8: 87.8
- C5-C6-C7: 87.4
- C6-C7-C8: 88.1
- C7-C8-O9: 114.0
- C7-C8-C5: 87.8
- O9-C8-C5: 117.5
- C8-O9-C10: 118.1
- O9-C10-C11: 124.6

### CC(=O)N[C@@H]1CC[C@H]1S(C)(=O)=O

bond: length (Å)
- C1-C2: 1.508
- C2=O3: 1.220
- C2-N4: 1.362
- N4-C5: 1.437
- C5-C6: 1.544
- C6-C7: 1.548
- C7-C8: 1.542
- C8-S9: 1.764
- S9-C10: 1.765
- S9=O11: 1.437
- S9=O12: 1.437
- C8-C5: 1.549

angle: value (degrees)
- C1-C2-O3: 122.1
- C1-C2-N4: 115.5
- O3-C2-N4: 122.4
- C2-N4-C5: 122.9
- N4-C5-C6: 120.9
- N4-C5-C8: 119.5
- C6-C5-C8: 88.3
- C5-C6-C7: 88.3
- C6-C7-C8: 88.4
- C7-C8-S9: 119.6
- C7-C8-C5: 88.3
- S9-C8-C5: 112.7
- C8-S9-C10: 104.4
- C8-S9-O11: 107.3

### CC(=O)N[C@@H]1CC[C@@H]1c1ccc([N+](=O)[O-])cc1

bond: length (Å)
- C1-C2: 1.507
- C2=O3: 1.220
- C2-N4: 1.362
- N4-C5: 1.435
- C5-C6: 1.533
- C6-C7: 1.545
- C7-C8: 1.547
- C8-C9: 1.499
- C9:C10: 1.396
- C10:C11: 1.390
- C11:C12: 1.384
- C12-N13: 1.467
- N13=O14: 1.223
- N13-O15: 1.222
- C12:C16: 1.387
- C16:C17: 1.386
- C8-C5: 1.572
- C17:C9: 1.400

angle: value (degrees)
- C1-C2-O3: 122.7
- C1-C2-N4: 115.9
- O3-C2-N4: 121.4
- C2-N4-C5: 120.2
- N4-C5-C6: 117.1
- N4-C5-C8: 119.9
- C6-C5-C8: 89.1
- C5-C6-C7: 88.1
- C6-C7-C8: 89.6
- C7-C8-C9: 117.2
- C7-C8-C5: 86.7
- C9-C8-C5: 112.6
- C8-C9-C10: 123.2
- C8-C9-C17: 118.2

### CC(=O)N[C@@H]1CC[C@@H]1c1ccco1

bond: length (Å)
- C1-C2: 1.508
- C2=O3: 1.218
- C2-N4: 1.365
- N4-C5: 1.436
- C5-C6: 1.535
- C6-C7: 1.546
- C7-C8: 1.552
- C8-C9: 1.477
- C9:C10: 1.358
- C10:C11: 1.433
- C11:C12: 1.353
- C12:O13: 1.363
- C8-C5: 1.567
- O13:C9: 1.369

angle: value (degrees)
- C1-C2-O3: 122.7
- C1-C2-N4: 115.5
- O3-C2-N4: 121.8
- C2-N4-C5: 119.5
- N4-C5-C6: 117.1
- N4-C5-C8: 118.4
- C6-C5-C8: 89.5
- C5-C6-C7: 88.7
- C6-C7-C8: 89.6
- C7-C8-C9: 115.7
- C7-C8-C5: 87.3
- C9-C8-C5: 113.0
- C8-C9-C10: 132.6
- C8-C9-O13: 117.4

### CC(=O)O[C@@H]1CC[C@@H]1Br

bond: length (Å)
- C1-C2: 1.497
- C2=O3: 1.204
- C2-O4: 1.352
- O4-C5: 1.414
- C5-C6: 1.527
- C6-C7: 1.549
- C7-C8: 1.541
- C8-Br9: 1.937
- C8-C5: 1.541

angle: value (degrees)
- C1-C2-O3: 126.1
- C1-C2-O4: 111.0
- O3-C2-O4: 122.9
- C2-O4-C5: 114.3
- O4-C5-C6: 115.2
- O4-C5-C8: 119.9
- C6-C5-C8: 89.6
- C5-C6-C7: 87.4
- C6-C7-C8: 88.7
- C7-C8-Br9: 111.9
- C7-C8-C5: 87.2
- Br9-C8-C5: 112.3